Computed bond lengths and angles (isolated molecules, atoms numbered as in the SMILES, hydrogens last):

CC(C)CCBr

bond    length (Å)
C1-C2   1.524
C2-C3   1.523
C2-C4   1.526
C4-C5   1.513
C5-Br6  1.952
C1-H7   1.092
C1-H8   1.090
C1-H9   1.090
C2-H10  1.093
C3-H11  1.090
C3-H12  1.090
C3-H13  1.092
C4-H14  1.097
C4-H15  1.092
C5-H16  1.085
C5-H17  1.085

angle      value (degrees)
C1-C2-C3   110.6
C1-C2-C4   111.9
C3-C2-C4   109.7
C2-C4-C5   115.7
C4-C5-Br6  112.0

CS(=O)(=O)C/C=C/c1cccc(C(F)(F)F)c1

bond     length (Å)
C1-S2    1.766
S2=O3    1.435
S2=O4    1.433
S2-C5    1.787
C5-C6    1.489
C6=C7    1.338
C7-C8    1.467
C8:C9    1.401
C9:C10   1.385
C10:C11  1.393
C11:C12  1.387
C12-C13  1.500
C13-F14  1.339
C13-F15  1.341
C13-F16  1.335
C12:C17  1.391
C17:C8   1.394
C1-H18   1.086
C1-H19   1.086
C1-H20   1.087
C5-H21   1.089
C5-H22   1.092
C6-H23   1.082
C7-H24   1.086
C9-H25   1.081
C10-H26  1.080
C11-H27  1.079
C17-H28  1.082

angle       value (degrees)
C1-S2-O3    108.0
C1-S2-O4    108.3
C1-S2-C5    104.0
O3-S2-O4    120.3
O3-S2-C5    107.5
O4-S2-C5    107.5
S2-C5-C6    112.3
C5-C6-C7    122.8
C6-C7-C8    126.3
C7-C8-C9    123.0
C7-C8-C17   118.6
C9-C8-C17   118.4
C8-C9-C10   120.7
C9-C10-C11  120.5

NS(=O)(=O)c1ccon1

bond    length (Å)
N1-S2   1.617
S2=O3   1.421
S2=O4   1.421
S2-C5   1.766
C5:C6   1.419
C6:C7   1.352
C7:O8   1.344
O8:N9   1.386
N9:C5   1.307
N1-H10  1.010
N1-H11  1.010
C6-H12  1.073
C7-H13  1.075

angle     value (degrees)
N1-S2-O3  107.7
N1-S2-O4  107.7
N1-S2-C5  105.6
O3-S2-O4  122.1
O3-S2-C5  106.3
O4-S2-C5  106.3
S2-C5-C6  127.2
S2-C5-N9  120.1
C6-C5-N9  112.8
C5-C6-C7  102.4
C6-C7-O8  110.9
C7-O8-N9  108.7
O8-N9-C5  105.3

CC(=O)c1cccc(/C=C\CCO)c1

bond     length (Å)
C1-C2    1.508
C2=O3    1.215
C2-C4    1.495
C4:C5    1.397
C5:C6    1.385
C6:C7    1.393
C7:C8    1.397
C8-C9    1.475
C9=C10   1.341
C10-C11  1.496
C11-C12  1.526
C12-O13  1.418
C8:C14   1.399
C14:C4   1.392
C1-H15   1.085
C1-H16   1.090
C1-H17   1.090
C5-H18   1.080
C6-H19   1.081
C7-H20   1.081
C9-H21   1.085
C10-H22  1.086
C11-H23  1.093
C11-H24  1.088
C12-H25  1.094
C12-H26  1.088
O13-H27  0.961
C14-H28  1.082

angle       value (degrees)
C1-C2-O3    120.8
C1-C2-C4    118.7
O3-C2-C4    120.5
C2-C4-C5    118.5
C2-C4-C14   122.1
C5-C4-C14   119.5
C4-C5-C6    119.8
C5-C6-C7    120.5
C6-C7-C8    120.5
C7-C8-C9    123.4
C7-C8-C14   118.4
C9-C8-C14   118.2
C8-C9-C10   128.0
C9-C10-C11  127.6